Isomers of C16H24N4O (calculated, isolated molecules, 298.15 K, from a machine-learned potential, ±0.3 kcal/mol)

isomer	ΔH relative to the lowest isomer listed (kcal/mol)
O=C(Nc1ncncn1)[C@H]1CCCC[C@H]2CCCCC[C@H]21	1.0
O=C(Nc1ncncn1)[C@H]1CCCC[C@@H]2CCCCC[C@H]21	0.6
O=C(Nc1ncncn1)[C@H]1CCCC[C@@H]2CCCCC[C@@H]21	0.0
O=C(Nc1ncncn1)[C@H]1CCCC[C@H]2CCCCC[C@@H]21	0.8